Heats of reaction (computed, gas phase, 298.15 K, machine-learned potential, ±0.03 eV)

| reaction | reaction enthalpy (eV) | Gibbs energy of reaction (eV) |
| --- | --- | --- |
| COC(=O)N1CC(c2ccccc2)CC1=O + O[N+](=O)[O-] -> COC(=O)N1CC(c2ccccc2[N+](=O)[O-])CC1=O + O | -1.200 | -1.100 |
| COC1CC(=O)N(C(=O)O)C1 + ClCl -> COC1CN(C(=O)O)C(=O)C1Cl + Cl | -1.077 | -1.058 |
| COC1CC(=O)N(C(C)(C)C)C1 + ClCl -> COC1CC(=O)N(C(C)(C)C)C1Cl + Cl | -1.480 | -1.444 |
| COC1CC(=O)N(C(C)=O)C1 + ClCl -> COC1(Cl)CC(=O)N(C(C)=O)C1 + Cl | -1.411 | -1.371 |
| COC1CC(=O)N(C(C)C)C1 + ClCl -> COC1CC(=O)N(C(C)C)C1Cl + Cl | -1.411 | -1.377 |
| COC1CC(=O)N(C(F)(F)F)C1 + ClCl -> COC1CN(C(F)(F)F)C(=O)C1Cl + Cl | -1.115 | -1.086 |